**Interaction energies (computed, isolated molecules, molecules kept rigid in the shapes that they have in contact, zero with the same shapes far apart, machine-learned potential, ±0.004 eV)**

CC(O)(O)CF and pyrrole (c1cc[nH]c1), O···H

distance (Å)	energy (eV)
1.68	-0.129
1.88	-0.303
2.08	-0.342
2.28	-0.321
2.48	-0.279
2.78	-0.210
3.08	-0.152
3.58	-0.088
4.08	-0.052
5.08	-0.020
6.08	-0.010
8.08	-0.003

CCC(N)=S and toluene (Cc1ccccc1), S···C

distance (Å)	energy (eV)
3.53	-0.149
3.73	-0.257
3.93	-0.282
4.13	-0.267
4.33	-0.237
4.63	-0.187
4.93	-0.143
5.43	-0.091
5.93	-0.058
6.93	-0.025
7.93	-0.013
9.93	-0.004

fluoride ([F-]) and ammonia (N), F···H

distance (Å)	energy (eV)
1.20	-0.304
1.40	-0.691
1.60	-0.772
1.80	-0.730
2.00	-0.648
2.30	-0.517
2.60	-0.407
3.10	-0.279
3.60	-0.199
4.60	-0.112
5.60	-0.070
7.60	-0.036

NCC(=O)F and phenol (Oc1ccccc1), N···H

distance (Å)	energy (eV)
1.49	-0.133
1.69	-0.338
1.89	-0.383
2.09	-0.359
2.29	-0.310
2.59	-0.233
2.89	-0.169
3.39	-0.098
3.89	-0.057
4.89	-0.022
5.89	-0.008
7.89	-0.002